# Computed enthalpies of isomers of C5H7F3O2 (isolated molecules, 298.15 K, ±0.009 eV)

isomer	ΔH relative to the lowest isomer listed (eV)
CO[C@@H](O)/C=C/C(F)(F)F	0.000
CO[C@@H](O)/C=C\C(F)(F)F	0.174